**Conformers of NCc1ncc(NC(=O)N(C(=O)CCl)c2ccccc2)[nH]1, computed (isolated molecules, atoms numbered as in the SMILES, hydrogens last, ±0.1 kcal/mol)**

conformer,shape,relative energy (kcal/mol)
1,H22-N1-C2-C3 -170°; N1-C2-C3-N4 -149°; C5-C6-N7-C8 -179°; C6-N7-C8-O9 0°; N7-C8-N10-C11 2°; hydrogen bond N7-H···O12 1.78 Å; hydrogen bond N21-H···O9 2.12 Å,0.00
2,H22-N1-C2-C3 73°; N1-C2-C3-N4 -151°; C5-C6-N7-C8 177°; C6-N7-C8-O9 0°; N7-C8-N10-C11 -1°; hydrogen bond N7-H···O12 1.79 Å; hydrogen bond N21-H···O9 2.12 Å,0.00
3,H22-N1-C2-C3 59°; N1-C2-C3-N4 12°; C5-C6-N7-C8 -179°; C6-N7-C8-O9 0°; N7-C8-N10-C11 0°; hydrogen bond N7-H···O12 1.78 Å; hydrogen bond N21-H···O9 2.05 Å,0.81
4,H22-N1-C2-C3 -59°; N1-C2-C3-N4 -86°; C5-C6-N7-C8 179°; C6-N7-C8-O9 1°; N7-C8-N10-C11 -1°; hydrogen bond N7-H···O12 1.78 Å; hydrogen bond N21-H···O9 2.05 Å,1.11
5,H22-N1-C2-C3 -59°; N1-C2-C3-N4 -75°; C5-C6-N7-C8 -180°; C6-N7-C8-O9 1°; N7-C8-N10-C11 1°; hydrogen bond N7-H···O12 1.79 Å; hydrogen bond N21-H···O9 2.06 Å,1.41